Proton affinities (calculated, gas phase, 298.15 K, from a machine-learned potential, ±1.9 kJ/mol)

CN(C)CNS(=O)(=O)c1cccc(C(=O)O)c1:

ion formed,atom,proton affinity (kJ/mol)
C[NH+](C)CNS(=O)(=O)c1cccc(C(=O)O)c1,N,962.6
CN(C)CNS(=O)(=O)c1cccc(C(O)=[OH+])c1,O,812.1

CC(=S)OCF:

ion formed,atom,proton affinity (kJ/mol)
CC(=[SH+])OCF,S,823.2

CCC(=O)SC:

ion formed,atom,proton affinity (kJ/mol)
CCC(=[OH+])SC,O,840.1
CCC(=O)[SH+]C,S,793.3

COC(=O)CC(C)N:

ion formed,atom,proton affinity (kJ/mol)
COC(=O)CC(C)[NH3+],N,952.4

CP(CC(=O)O)c1nncc2ncc(Cl)nc12:

ion formed,atom,proton affinity (kJ/mol)
CP(CC(=O)O)c1[nH+]ncc2ncc(Cl)nc12,N,958.4
CP(CC(=O)O)c1n[nH+]cc2ncc(Cl)nc12,N,938.8
C[PH+](CC(=O)O)c1nncc2ncc(Cl)nc12,P,921.6
CP(CC(=O)O)c1nncc2ncc(Cl)[nH+]c12,N,883.1
CP(CC(=O)O)c1nncc2[nH+]cc(Cl)nc12,N,846.1

COc1cc(S)on1:

ion formed,atom,proton affinity (kJ/mol)
COc1cc(S)o[nH+]1,N,880.2
COc1cc([SH2+])on1,S,730.9
C[OH+]c1cc(S)on1,O,725.8

COc1ccc(C2C(=O)NC(=O)C2P(C)C)cc1:

ion formed,atom,proton affinity (kJ/mol)
COc1ccc(C2C(=O)NC(=O)C2[PH+](C)C)cc1,P,950.1
COc1ccc(C2C(=[OH+])NC(=O)C2P(C)C)cc1,O,869.3
COc1ccc(C2C(=O)NC(=[OH+])C2P(C)C)cc1,O,864.4
C[OH+]c1ccc(C2C(=O)NC(=O)C2P(C)C)cc1,O,783.3

CC(=O)CSCC=O:

ion formed,atom,proton affinity (kJ/mol)
CC(=[OH+])CSCC=O,O,873.3
CC(=O)C[SH+]CC=O,S,826.5

N#Cc1ccc(C2OCOO2)cc1:

ion formed,atom,proton affinity (kJ/mol)
[NH+]#Cc1ccc(C2OCOO2)cc1,N,813.5
N#Cc1ccc(C2OC[OH+]O2)cc1,O,720.6

C[Si](C)(C)COC=O:

ion formed,atom,proton affinity (kJ/mol)
C[Si](C)(C)COC=[OH+],O,817.4
C[Si](C)(C)C[OH+]C=O,O,744.5

Cc1ccc(C(CS(C)=O)N=O)cc1:

ion formed,atom,proton affinity (kJ/mol)
Cc1ccc(C(CS(C)=[OH+])N=O)cc1,O,903.3